# Conformers, computed (isolated molecules, atoms numbered as in the SMILES, hydrogens last, ±0.4 kJ/mol)

## N#C[C@H]1CC[C@@H](Cl)NC1

| conformer | shape | relative energy (kJ/mol) |
| --- | --- | --- |
| 1 | C2 on C3 axial; Cl7 on C6 equatorial | 0.00 |
| 2 | C2 on C3 equatorial; Cl7 on C6 axial | 2.09 |
| 3 | differs in other angles | 2.77 |
| 4 | differs in other angles | 16.86 |
| 5 | differs in other angles | 28.83 |

## CCc1nccc([SiH3])n1

| conformer | shape | relative energy (kJ/mol) |
| --- | --- | --- |
| 1 | C1-C2-C3-N4 -81° | 0.00 |
| 2 | C1-C2-C3-N4 -89° | 0.00 |

## C#CCCCN

| conformer | shape | relative energy (kJ/mol) |
| --- | --- | --- |
| 1 | C2-C3-C4-C5 67°; C3-C4-C5-N6 65°; C4-C5-N6-H14 -169° | 0.00 |
| 2 | C2-C3-C4-C5 57°; C3-C4-C5-N6 57°; C4-C5-N6-H14 165° | 0.36 |
| 3 | C2-C3-C4-C5 -179°; C3-C4-C5-N6 62°; C4-C5-N6-H14 -173° | 1.18 |
| 4 | C2-C3-C4-C5 64°; C3-C4-C5-N6 179°; C4-C5-N6-H14 66° | 2.52 |
| 5 | C2-C3-C4-C5 -179°; C3-C4-C5-N6 -179°; C4-C5-N6-H14 -63° | 3.60 |